Calculated geometry (gas phase, Å, at the energy minimum)

OC[C@@H](Cl)c1cccc2cccc(CCCc3cscn3)c12, C18H18ClNOS:

40
OC[C@@H](Cl)c1cccc2cccc(CCCc3cscn3)c12 C18H18ClNOS
C -2.792 -0.508 0.099
S -4.651 2.664 1.646
H 0.020 2.367 -0.403
C -4.845 1.194 2.511
C -1.411 -0.686 0.725
H -5.428 1.154 3.418
H 2.505 1.750 -2.441
C -0.035 2.165 -1.473
C 0.288 0.694 -1.689
H -1.420 2.265 -2.813
C 0.904 -1.645 0.374
H -1.517 -0.991 1.767
C 2.614 -2.621 1.832
C 4.263 -0.056 -0.228
H 0.556 -3.226 1.734
C -0.554 -1.720 -0.015
H 0.694 2.800 -1.980
H -0.682 -1.644 -1.095
C 3.561 -1.794 1.306
C 1.641 0.295 -1.161
H -3.329 -1.457 0.110
C 1.874 -0.725 -0.170
C -3.700 1.836 0.492
H -2.686 -0.200 -0.944
H 4.590 -1.842 1.636
C -3.595 0.517 0.832
C 3.222 -0.853 0.302
C 1.298 -2.542 1.344
H 2.865 -3.341 2.598
N -4.250 0.160 1.990
C 4.016 0.859 -1.211
H -0.917 -2.715 0.245
H -3.252 2.334 -0.353
O -1.353 2.474 -1.876
H 4.813 1.454 -1.633
H 5.264 -0.202 0.157
H -0.518 0.131 -1.259
C 2.699 1.028 -1.660
H -0.904 0.283 0.747
Cl 0.152 0.343 -3.464

Rotational constants (GHz): 0.360, 0.145, 0.119

OCC(F)(F)[C@@H]1NC[C@@H](CO[C@@H]2CCNC2)CO1, C11H20F2N2O3:

38
OCC(F)(F)[C@@H]1NC[C@@H](CO[C@@H]2CCNC2)CO1 C11H20F2N2O3
H -0.241 -2.267 -0.647
H 1.960 -0.016 -2.527
H 4.291 0.085 -1.344
N 2.503 -0.220 -0.525
H 0.016 -1.058 0.626
C 0.157 -0.269 -1.375
H -0.411 -0.374 -2.302
H 2.356 -0.879 0.228
C 2.258 1.112 -0.002
F 2.473 2.284 -2.081
H 4.907 1.893 0.074
H -1.349 -0.132 2.057
H -5.455 -0.354 1.659
H -2.054 -2.599 0.954
F 2.817 3.370 -0.220
C 4.502 1.938 -0.942
H 0.248 1.864 -1.714
H -2.137 -1.444 2.964
N -3.451 0.049 2.184
C -0.437 -1.226 -0.358
C -2.239 -0.759 2.109
C 3.003 2.169 -0.830
C -3.962 -1.569 0.609
O -1.827 -0.995 -0.304
C -4.524 -0.882 1.850
C -2.443 -1.584 0.830
H 2.716 1.167 0.986
H -3.572 0.468 3.095
H -0.967 1.365 -0.523
C 0.034 1.173 -0.900
O 4.831 0.806 -1.701
H -4.155 -0.964 -0.274
C 1.626 -0.574 -1.654
H 4.920 2.811 -1.438
H -4.701 -1.621 2.645
O 0.905 1.427 0.209
H -4.373 -2.563 0.449
H 1.775 -1.633 -1.864

Rotational constants (GHz): 1.076, 0.178, 0.167

OCC(F)(F)[C@@H]1NC[C@@H](CO[C@H]2CCNC2)CO1, C11H20F2N2O3:

38
OCC(F)(F)[C@@H]1NC[C@@H](CO[C@H]2CCNC2)CO1 C11H20F2N2O3
C 3.136 2.662 -3.580
H 0.940 -1.252 1.882
H -2.376 -3.865 2.548
H 1.297 2.257 -1.632
H -1.127 -0.299 -1.170
F 0.984 2.116 -4.287
N -3.875 -2.391 2.740
H -3.937 -2.708 3.699
C -3.725 -0.935 2.745
H 2.027 4.238 -3.711
C -1.522 -1.830 2.426
C -2.622 -2.880 2.158
H -1.889 0.293 2.822
O 0.331 0.559 -2.274
H 1.933 1.217 0.483
H -4.443 -0.474 3.419
C 0.762 -0.489 -0.123
C 2.016 1.641 -3.539
H 3.491 2.710 -4.612
H -2.730 -2.958 1.076
C -0.223 0.277 -0.997
H 3.941 2.330 -2.933
C -2.265 -0.683 3.126
C 2.077 0.286 -0.074
H 0.941 -1.463 -0.587
O -0.984 -1.455 1.167
H -2.148 -0.770 4.207
C 1.515 1.311 -2.142
H -3.918 -0.567 1.735
F 2.454 0.502 -4.147
H 2.852 -0.283 0.438
N 2.557 0.644 -1.408
H 2.808 -0.199 -1.913
O 2.698 3.915 -3.106
H 0.025 0.258 1.754
C 0.210 -0.709 1.267
H -0.711 -2.226 3.045
H -0.497 1.219 -0.501

Rotational constants (GHz): 1.153, 0.138, 0.136

OCC(F)(F)[C@@H]1NC[C@H](CO[C@@H]2CCNC2)CO1, C11H20F2N2O3:

38
OCC(F)(F)[C@@H]1NC[C@H](CO[C@@H]2CCNC2)CO1 C11H20F2N2O3
C 1.420 1.231 -1.129
H 4.712 0.840 -0.564
H 0.081 -2.688 -0.901
O -1.121 1.601 2.028
C 2.744 0.520 -1.485
H -2.878 -1.923 1.043
C -0.897 -2.284 -0.639
H 1.255 3.000 0.165
H 3.575 2.456 0.973
N 3.196 2.160 0.084
O 0.356 0.336 -0.829
C -2.047 -0.612 2.509
H 0.576 -0.798 -2.540
H 3.165 0.938 -2.398
H 1.391 1.443 0.993
C -1.325 -1.203 -1.638
C 3.656 0.829 -0.301
C -2.082 -1.170 1.089
C -2.575 -0.510 -1.102
C 1.743 2.030 0.135
F -1.845 -1.650 3.363
H -2.816 0.378 -1.683
H -0.572 0.543 -2.656
O -2.429 -0.077 0.243
H -1.073 0.701 3.841
F -3.274 -0.107 2.791
C -0.981 0.432 2.791
H 2.591 -0.548 -1.632
H -3.425 -1.201 -1.157
H 3.502 0.086 0.493
H 1.098 1.887 -1.942
C -0.199 -0.248 -1.993
H -1.610 -1.689 -2.577
H -0.005 -0.046 2.649
H -0.108 -1.096 0.781
H -1.611 -3.110 -0.668
H -1.344 1.339 1.126
N -0.843 -1.792 0.738

Rotational constants (GHz): 0.623, 0.287, 0.236

OC[C@@H](F)[C@H]1CCC[C@@H](F)[C@H]1Br, C8H13BrF2O:

25
OC[C@@H](F)[C@H]1CCC[C@@H](F)[C@H]1Br C8H13BrF2O
C 0.155 -0.329 0.201
C -0.783 0.874 0.310
C 0.524 -0.608 2.702
H -1.315 0.847 1.261
C -1.110 0.844 -2.198
C -1.793 0.892 -0.834
O 1.507 -0.721 3.706
H -0.450 -1.245 0.247
H -0.517 1.744 -2.363
C 1.150 -0.403 1.342
H -0.088 0.251 2.966
H -0.189 1.791 0.298
H -0.116 -1.496 2.670
H 2.108 -1.421 3.440
Br 2.093 1.118 -1.392
H -1.843 0.775 -3.000
C -0.196 -0.356 -2.265
H 1.804 0.469 1.353
C 0.846 -0.373 -1.163
H -2.461 0.031 -0.734
F 1.980 -1.515 1.124
F 0.419 -0.425 -3.502
H 1.475 -1.252 -1.252
H -0.782 -1.276 -2.155
H -2.417 1.782 -0.764

Rotational constants (GHz): 0.958, 0.463, 0.382

OC[C@@H](F)c1nonc1NO, C4H6FN3O3:

17
OC[C@@H](F)c1nonc1NO C4H6FN3O3
O -1.161 -0.682 2.327
O 1.164 -2.194 -1.033
N 1.114 -0.836 -1.098
H 0.295 1.320 0.958
C -0.285 -1.616 0.417
H 0.035 1.543 -2.074
C 0.233 -0.449 -0.222
N -1.324 -1.688 1.333
H -1.919 -0.110 2.172
C 0.421 1.893 -1.114
N 0.296 -2.671 -0.078
O 1.827 1.959 -1.096
H -1.321 -2.578 1.814
F -1.484 1.107 0.046
H 2.159 1.114 -1.414
C -0.096 0.992 -0.005
H 0.045 2.897 -0.934

Rotational constants (GHz): 1.494, 1.002, 0.658